Computed electron affinities of radicals (isolated molecules, 298.15 K, ±2 kJ/mol)

radical: anion, electron affinity (kJ/mol)
- CCc1ccc(C[NH])s1: CCc1ccc(C[NH-])s1, 108.4
- [CH2]C(=O)c1ccc(CC)s1: [CH2-]C(=O)c1ccc(CC)s1, 201.1